Isomers, computed (gas phase, 298.15 K, ±0.2 kcal/mol)

C6H9FO3:

isomer: ΔH relative to the lowest isomer listed (kcal/mol)
COC(=O)[C@@H]1CO[C@H](F)C1: 0.5
COC(=O)[C@@H]1CO[C@@H](F)C1: 0.0

C5H4N2O3:

N#CCC(=O)O/N=C\C=O: 2.4
N#CCC(=O)O/N=C/C=O: 0.0

C19H35ClN2OS:

CCO[C@@H]1N[C@@H]2CCCC[C@@H]2CC[C@@H]1[C@H](S)C[C@H]1C[C@H](Cl)N[C@H]1C: 4.6
CCO[C@@H]1N[C@@H]2CCCC[C@H]2CC[C@H]1[C@H](S)C[C@@H]1C[C@@H](Cl)N[C@@H]1C: 2.1
CCO[C@@H]1N[C@H]2CCCC[C@@H]2CC[C@H]1[C@@H](S)C[C@@H]1C[C@H](Cl)N[C@@H]1C: 1.9
CCO[C@@H]1N[C@@H]2CCCC[C@H]2CC[C@@H]1[C@H](S)C[C@@H]1C[C@@H](Cl)N[C@H]1C: 0.0